Reaction enthalpies from bond strengths, computed (gas phase, 298.15 K, bond dissociation enthalpies in kJ/mol, ±2 kJ/mol)

NCCOCC(=O)O + ClCl -> Cl + NCC(Cl)OCC(=O)O
Broken: H-C in NCCOCC(=O)O 401.0, Cl-Cl in ClCl 242.0
Formed: H-Cl in Cl 431.1, C-Cl in NCC(Cl)OCC(=O)O 352.3
ΔH = 643.0 - 783.4 = -140.4 kJ/mol

NCCOCC(F)(F)F + S -> FC(F)(F)COCS + CN
Broken: C-C in NCCOCC(F)(F)F 342.3, S-H in S 380.5
Formed: C-S in FC(F)(F)COCS 307.2, C-H in CN 387.8
ΔH = 722.8 - 695.0 = 27.8 kJ/mol

NCCOCCO + N -> NCO + COCCN
Broken: C-C in NCCOCCO 354.5, N-H in N 448.6
Formed: C-N in NCO 368.7, C-H in COCCN 403.1
ΔH = 803.1 - 771.8 = 31.3 kJ/mol